Computed bond dissociation enthalpies of CC(CN)CCC(F)(F)F (isolated molecules, 298.15 K, ±2 kJ/mol)

bond,radicals formed,bond dissociation enthalpy (kJ/mol)
C-F,CC(CN)CC[C](F)F + fluorine atom ([F]),535
C-C,[CH2]CC(C)CN + F[C](F)F,426
C-H,[CH2]C(CN)CCC(F)(F)F + hydrogen atom ([H]),424
C-H,CC(CN)C[CH]C(F)(F)F + hydrogen atom ([H]),423
C-H,CC([CH]CC(F)(F)F)CN + hydrogen atom ([H]),418
N-H,CC(C[NH])CCC(F)(F)F + hydrogen atom ([H]),417
C-H,C[C](CN)CCC(F)(F)F + hydrogen atom ([H]),405
C-C,[CH2]C(C)CN + [CH2]C(F)(F)F,388
C-H,CC([CH]N)CCC(F)(F)F + hydrogen atom ([H]),384
C-C,C[CH]CN + [CH2]CC(F)(F)F,372
C-C,methyl radical ([CH3]) + NC[CH]CCC(F)(F)F,371
C-N,[CH2]C(C)CCC(F)(F)F + amino radical ([NH2]),359
C-C,C[CH]CCC(F)(F)F + [CH2]N,337